Hydrolysis of the C(=O)-N bond with O by substituent, computed (gas phase, 298.15 K, from a machine-learned potential, ±0.6 kcal/mol)

substituent: molecule; product; reaction enthalpy (kcal/mol)
- 2-furyl: C#CCCN(C=O)Cc1ccco1; C#CCCNCc1ccco1 + O=CO; 7.7
- difluoromethyl: C#CCCN(C=O)CC(F)F; C#CCCNCC(F)F + O=CO; 7.9
- allyl: C#CCCN(C=O)CCC=C; C#CCCNCCC=C + O=CO; 8.1
- hydroxy: C#CCCN(C=O)CO; C#CCCNCO + O=CO; 8.1
- H: C#CCCN(C)C=O; C#CCCNC + O=CO; 8.6
- aminomethyl: C#CCCN(C=O)CCN; C#CCCNCCN + O=CO; 8.9
- vinyl: C#CCCN(C=O)CC=C; C#CCCNCC=C + O=CO; 9.1
- 4-aminophenyl: C#CCCN(C=O)Cc1ccc(N)cc1; C#CCCNCc1ccc(N)cc1 + O=CO; 9.2